Computed vibrations (isolated molecules, harmonic):

NC(=O)[C@]12CN[C@H](NO)C[C@@H]1CC[C@@H](COc1c[nH]nn1)C2, C13H22N6O3

Harmonic vibrations (cm^-1): 21, 23, 33, 48, 55, 87, 117, 146, 152, 163, 208, 235, 260, 280, 298, 304, 317, 338, 338, 364, 374, 386, 422, 446, 449, 492, 493, 527, 545, 555, 575, 584, 623, 674, 678, 696, 712, 720, 745, 751, 798, 818, 835, 864, 881, 902, 920, 935, 951, 961, 981, 999, 1024, 1034, 1043, 1048, 1062, 1071, 1089, 1104, 1110, 1127, 1135, 1139, 1159, 1169, 1178, 1189, 1195, 1219, 1225, 1265, 1266, 1278, 1292, 1308, 1315, 1321, 1333, 1347, 1352, 1356, 1361, 1366, 1370, 1392, 1396, 1406, 1408, 1412, 1426, 1432, 1477, 1482, 1489, 1492, 1496, 1498, 1502, 1506, 1519, 1614, 1621, 1731, 2913, 2961, 2968, 3020, 3022, 3027, 3037, 3064, 3067, 3072, 3077, 3082, 3096, 3099, 3132, 3304, 3439, 3472, 3530, 3672, 3678, 3835
Zero-point energy: 986 kJ/mol
Entropy at 298.15 K (vibrations below 60 cm^-1 counted as 60): 603.4 J/(mol K)
Rotational constants (GHz): 0.538, 0.140, 0.125

C#CC/C=C/C=N/C=C, C8H9N

Harmonic vibrations (cm^-1): 68, 74, 94, 152, 156, 251, 290, 318, 342, 344, 498, 550, 649, 659, 684, 716, 792, 887, 920, 962, 963, 971, 995, 1016, 1055, 1174, 1197, 1240, 1265, 1325, 1328, 1358, 1382, 1442, 1469, 1639, 1668, 1707, 2182, 3012, 3032, 3062, 3089, 3149, 3166, 3193, 3266, 3463
Zero-point energy: 378 kJ/mol
Entropy at 298.15 K (vibrations below 60 cm^-1 counted as 60): 409.8 J/(mol K)
Rotational constants (GHz): 4.986, 0.565, 0.509

C#CC/C=C/C=N\C=C, C8H9N

Harmonic vibrations (cm^-1): 50, 57, 75, 151, 170, 200, 291, 322, 361, 423, 433, 649, 656, 665, 675, 725, 797, 895, 925, 927, 946, 964, 982, 1002, 1053, 1125, 1180, 1239, 1267, 1323, 1356, 1371, 1417, 1449, 1468, 1631, 1662, 1695, 2181, 3033, 3064, 3105, 3136, 3149, 3164, 3206, 3263, 3462
Zero-point energy: 379 kJ/mol
Entropy at 298.15 K (vibrations below 60 cm^-1 counted as 60): 414.1 J/(mol K)
Rotational constants (GHz): 3.145, 0.730, 0.595

C#CC/C=C\C=N\C=C, C8H9N

Harmonic vibrations (cm^-1): 24, 73, 107, 140, 186, 222, 249, 318, 403, 450, 476, 545, 641, 648, 658, 716, 773, 923, 930, 953, 961, 977, 996, 1009, 1017, 1152, 1189, 1239, 1270, 1316, 1327, 1370, 1425, 1452, 1475, 1627, 1663, 1701, 2179, 3040, 3045, 3091, 3111, 3167, 3170, 3192, 3266, 3464
Zero-point energy: 379 kJ/mol
Entropy at 298.15 K (vibrations below 60 cm^-1 counted as 60): 408.8 J/(mol K)
Rotational constants (GHz): 5.406, 0.543, 0.516

C#C[C@H]1C[C@H](C(F)(F)OCC(N)=O)C[C@H]1C, C11H15F2NO2

Harmonic vibrations (cm^-1): 9, 28, 43, 64, 73, 109, 130, 145, 188, 216, 233, 254, 264, 278, 284, 294, 367, 404, 462, 488, 511, 537, 544, 577, 593, 640, 645, 652, 659, 673, 739, 811, 846, 874, 907, 908, 935, 952, 1000, 1023, 1036, 1053, 1065, 1078, 1105, 1128, 1133, 1176, 1187, 1208, 1233, 1257, 1265, 1289, 1302, 1315, 1331, 1343, 1375, 1382, 1392, 1414, 1420, 1433, 1495, 1499, 1503, 1506, 1507, 1616, 1778, 2166, 3032, 3036, 3061, 3067, 3078, 3083, 3094, 3112, 3115, 3119, 3138, 3141, 3461, 3613, 3755
Zero-point energy: 659 kJ/mol
Entropy at 298.15 K (vibrations below 60 cm^-1 counted as 60): 545.3 J/(mol K)
Rotational constants (GHz): 1.057, 0.253, 0.241